**Calculated isomers (gas phase, 298.15 K, ±1.1 kJ/mol)**

C11H21NO:

isomer: ΔH relative to the lowest isomer listed (kJ/mol)
CC(C)(C)[C@H]1CCC[C@@H](C(N)=O)C1: 0
CC(C)(C)[C@H]1CCC[C@H](C(N)=O)C1: 21

C12H21N3OS2:

CO[C@H]1C[C@@H]1N(C)CSc1nc(C(C)(C)C)ns1: 0
CO[C@H]1C[C@H]1N(C)CSc1nc(C(C)(C)C)ns1: 11